Computed positions (Å), relaxed molecules. Atoms in the order of the SMILES, hydrogens last

**C=C[C@H](S/C=C/P(C)C)c1ccc([N+](=O)[O-])cc1**

Double bonds: C1=C2, C5=C6, N14=O15
Aromatic bonds: C10:C11, C10:C18, C11:C12, C12:C13, C13:C17, C17:C18

Angles: C1–C2–C3 124°, C2–C3–S4 111°, C2–C3–C10 113°, S4–C3–C10 107°, C3–S4–C5 100°, S4–C5–C6 123°, C5–C6–P7 120°, C6–P7–C8 99°, C6–P7–C9 99°, C8–P7–C9 98°, C3–C10–C11 121°, C3–C10–C18 120°, C11–C10–C18 119°, C10–C11–C12 121°, C11–C12–C13 119°, C12–C13–N14 119°, C12–C13–C17 122°, N14–C13–C17 119°, C13–N14–O15 117°, C13–N14–O16 118°, O15–N14–O16 125°, C13–C17–C18 118°, C10–C18–C17 121°

C3 [C@H]: H22, S4, C10 anticlockwise seen from C2
C5=C6 E: S4 and P7 on opposite sides

atom x y z
C1 -0.37 -1.50 -2.64
C2 -0.25 -0.30 -2.07
C3 0.63 -0.02 -0.90
S4 -0.36 0.43 0.58
C5 -1.30 -1.03 0.79
C6 -1.89 -1.35 1.95
P7 -2.95 -2.82 2.06
C8 -4.50 -2.02 2.66
C9 -2.36 -3.49 3.66
C10 1.58 1.12 -1.15
C11 1.10 2.41 -1.38
C12 1.97 3.45 -1.65
C13 3.33 3.19 -1.67
N14 4.26 4.29 -1.96
O15 5.46 4.02 -2.00
O16 3.79 5.40 -2.13
C17 3.84 1.92 -1.45
C18 2.95 0.89 -1.18
H19 -1.02 -1.67 -3.48
H20 0.19 -2.35 -2.27
H21 -0.83 0.54 -2.45
H22 1.20 -0.92 -0.65
H23 -1.42 -1.65 -0.09
H24 -1.76 -0.72 2.82
H25 -4.31 -1.37 3.51
H26 -4.94 -1.43 1.85
H27 -5.21 -2.79 2.94
H28 -3.02 -4.30 3.98
H29 -1.36 -3.90 3.54
H30 -2.34 -2.73 4.44
H31 0.03 2.60 -1.35
H32 1.62 4.46 -1.82
H33 4.91 1.76 -1.48
H34 3.33 -0.11 -1.00

**CS/C=C/C(=O)Cc1ccc(C(F)(F)F)cc1**

Double bonds: C3=C4, C5=O6
Aromatic bonds: C8:C9, C8:C17, C9:C10, C10:C11, C11:C16, C16:C17

Angles: C1–S2–C3 100°, S2–C3–C4 124°, C3–C4–C5 119°, C4–C5–O6 123°, C4–C5–C7 116°, O6–C5–C7 121°, C5–C7–C8 110°, C7–C8–C9 119°, C7–C8–C17 121°, C9–C8–C17 119°, C8–C9–C10 120°, C9–C10–C11 120°, C10–C11–C12 120°, C10–C11–C16 120°, C12–C11–C16 120°, C11–C12–F13 112°, C11–C12–F14 112°, C11–C12–F15 112°, F13–C12–F14 107°, F13–C12–F15 107°, F14–C12–F15 108°, C11–C16–C17 120°, C8–C17–C16 120°

C3=C4 E: S2 and C5 on opposite sides

atom x y z
C1 -2.91 -0.72 -4.69
S2 -1.88 0.43 -3.76
C3 -2.21 -0.10 -2.15
C4 -1.71 0.48 -1.05
C5 -2.08 -0.07 0.28
O6 -2.78 -1.05 0.42
C7 -1.50 0.66 1.48
C8 -0.01 0.44 1.56
C9 0.48 -0.85 1.79
C10 1.85 -1.08 1.85
C11 2.74 -0.02 1.69
C12 4.21 -0.26 1.80
F13 4.63 -0.17 3.07
F14 4.55 -1.48 1.37
F15 4.92 0.63 1.10
C16 2.26 1.26 1.46
C17 0.89 1.49 1.39
H18 -3.95 -0.60 -4.42
H19 -2.58 -1.74 -4.53
H20 -2.78 -0.47 -5.74
H21 -2.86 -0.95 -2.04
H22 -1.05 1.33 -1.09
H23 -2.00 0.27 2.37
H24 -1.71 1.73 1.39
H25 -0.21 -1.67 1.91
H26 2.22 -2.08 2.02
H27 2.95 2.08 1.32
H28 0.52 2.49 1.22